Enthalpies of isomers, calculated (gas phase, 298.15 K)

**C11H23NO2 (±0.2 kcal/mol)**

isomer: enthalpy above the lowest of these (kcal/mol)
C[C@@H]1CC[C@H](N)CC[C@@H](OCCO)C1: 0.3
C[C@@H]1CC[C@@H](N)CC[C@@H](OCCO)C1: 0.0
C[C@@H]1CC[C@H](N)CC[C@H](OCCO)C1: 0.1
C[C@@H]1CC[C@@H](N)CC[C@H](OCCO)C1: 1.7

**C6H8N2O3 (±0.5 kcal/mol)**

COC(=O)c1cc(OC)n[nH]1: 21.3
CC(=O)O/C(CCC#N)=N\O: 38.2
CC(C)c1cc([N+](=O)[O-])on1: 104.5
COC(=O)CC(=O)NCC#N: 0.0
N#CCC/C(CC(=O)O)=N\O: 29.8

**C8H11ClO2 (±0.2 kcal/mol)**

COC(=O)[C@@H]1C=CCC[C@@H]1Cl: 0.7
COC(=O)[C@@H]1C=CCC[C@H]1Cl: 0.0

**C8H15NO (±0.5 kcal/mol)**

C=CC1CCN(OC)CC1: 57.4
CC(=O)[C@@H]1CCC[C@H]1CN: 0.0
CO/C=C/[C@@H]1C[C@@H]1N(C)C: 56.0
C1CC[C@@H]2CCO[C@@H]2NC1: 10.7